**Calculated geometry (isolated molecules, Å, at the energy minimum)**

33
C10H14N4O3S2
H -1.20 2.67 -0.28
S -2.60 -0.82 1.58
S 0.42 0.59 -1.25
O -0.19 0.12 -2.44
N 4.12 1.13 1.28
H -0.22 -2.35 -2.13
C 3.36 0.77 0.24
H -2.26 2.10 1.89
H 1.06 -1.83 -3.21
C -1.76 1.74 -0.17
H 3.57 1.27 -0.70
H -2.28 1.56 -1.12
H -3.44 2.71 0.74
H -4.17 0.38 0.24
H -0.21 0.77 0.98
O 2.40 -2.63 -0.53
C -3.61 0.61 1.15
C -1.49 -0.76 0.16
H -4.32 0.73 1.96
H 1.48 -1.49 1.83
H -0.78 -1.58 0.31
N 2.98 -0.35 2.64
C -2.78 1.87 0.96
C 2.36 -0.17 0.36
C 1.64 -1.93 -1.15
C 0.85 -2.42 -2.32
H 1.14 -3.45 -2.47
O 1.10 1.84 -1.22
C -0.79 0.59 0.07
H -2.04 -0.95 -0.76
N 1.54 -0.56 -0.74
N 3.91 0.57 2.46
C 2.21 -0.72 1.62
SMILES: CC(=O)N(c1cnnnc1)S(=O)(=O)[C@H]1CCCSC1